Calculated bond strengths (gas phase, 298.15 K, machine-learned potential, ±0.02 eV)

O=C(O)C1CCCCC1C1CC1:

bond: radicals formed | bond dissociation enthalpy (eV)
C-O: O=[C]C1CCCCC1C1CC1 + hydroxyl radical, [OH] | 4.737
C-C: O=[C]O + [CH]1CCCCC1C1CC1 | 4.015
C-C: O=C(O)C1[CH]CCCC1 + [CH]1CC1 | 4.309
O-H: [O]C(=O)C1CCCCC1C1CC1 + hydrogen atom, [H] | 4.724
C-H: O=C(O)[C]1CCCCC1C1CC1 + hydrogen atom, [H] | 4.105
C-H: O=C(O)C1[CH]CCCC1C1CC1 + hydrogen atom, [H] | 4.332
C-H: O=C(O)C1C[CH]CCC1C1CC1 + hydrogen atom, [H] | 4.298
C-H: O=C(O)C1CC[CH]CC1C1CC1 + hydrogen atom, [H] | 4.301
C-H: O=C(O)C1CCC[CH]C1C1CC1 + hydrogen atom, [H] | 4.305
C-H: O=C(O)C1CCCC[C]1C1CC1 + hydrogen atom, [H] | 4.210
C-H: O=C(O)C1CCCCC1[C]1CC1 + hydrogen atom, [H] | 4.618
C-H: O=C(O)C1CCCCC1C1[CH]C1 + hydrogen atom, [H] | 4.715

C=CC=C(CO)C(=O)c1ccc(C(F)(F)F)cc1:

C-C: vinyl radical, [CH]=C + [CH]=C(CO)C(=O)c1ccc(C(F)(F)F)cc1 | 5.008
C-C: C=CC=[C]C(=O)c1ccc(C(F)(F)F)cc1 + [CH2]O | 4.161
C-O: [CH2]C(=CC=C)C(=O)c1ccc(C(F)(F)F)cc1 + hydroxyl radical, [OH] | 3.378
C-C: C=CC=[C]CO + O=[C]c1ccc(C(F)(F)F)cc1 | 4.190
C-C: C=CC=C([C]=O)CO + FC(F)(F)c1cc[c]cc1 | 4.199
C-C: C=CC=C(CO)C(=O)c1cc[c]cc1 + F[C](F)F | 4.759
C-F: C=CC=C(CO)C(=O)c1ccc([C](F)F)cc1 + fluorine atom, [F] | 5.083
C-H: [CH]=CC=C(CO)C(=O)c1ccc(C(F)(F)F)cc1 + hydrogen atom, [H] | 4.861
C-H: C=[C]C=C(CO)C(=O)c1ccc(C(F)(F)F)cc1 + hydrogen atom, [H] | 4.278
C-H: C=C[C]=C(CO)C(=O)c1ccc(C(F)(F)F)cc1 + hydrogen atom, [H] | 4.346
C-H: C=CC=C([CH]O)C(=O)c1ccc(C(F)(F)F)cc1 + hydrogen atom, [H] | 3.227
O-H: C=CC=C(C[O])C(=O)c1ccc(C(F)(F)F)cc1 + hydrogen atom, [H] | 4.654
C-H: C=CC=C(CO)C(=O)c1[c]cc(C(F)(F)F)cc1 + hydrogen atom, [H] | 4.885
C-H: C=CC=C(CO)C(=O)c1c[c]c(C(F)(F)F)cc1 + hydrogen atom, [H] | 5.026

CC(C)c1cccc(C=CCC(=O)O)c1:

C-C: methyl radical, [CH3] + C[CH]c1cccc(C=CCC(=O)O)c1 | 3.319
C-C: isopropyl radical, C[CH]C + O=C(O)CC=Cc1c[c]ccc1 | 4.372
C-C: CC(C)c1c[c]ccc1 + [CH]=CCC(=O)O | 5.061
C-C: [CH]=Cc1cccc(C(C)C)c1 + [CH2]C(=O)O | 4.201
C-C: [CH2]C=Cc1cccc(C(C)C)c1 + O=[C]O | 3.176
C-O: CC(C)c1cccc(C=CC[C]=O)c1 + hydroxyl radical, [OH] | 4.729
C-H: [CH2]C(C)c1cccc(C=CCC(=O)O)c1 + hydrogen atom, [H] | 4.403
C-H: C[C](C)c1cccc(C=CCC(=O)O)c1 + hydrogen atom, [H] | 3.768
C-H: CC(C)c1[c]ccc(C=CCC(=O)O)c1 + hydrogen atom, [H] | 4.870
C-H: CC(C)c1c[c]cc(C=CCC(=O)O)c1 + hydrogen atom, [H] | 4.877
C-H: CC(C)c1cc[c]c(C=CCC(=O)O)c1 + hydrogen atom, [H] | 4.905
C-H: CC(C)c1cccc([C]=CCC(=O)O)c1 + hydrogen atom, [H] | 4.525
C-H: CC(C)c1cccc(C=[C]CC(=O)O)c1 + hydrogen atom, [H] | 4.763
C-H: CC(C)c1cccc(C=C[CH]C(=O)O)c1 + hydrogen atom, [H] | 3.331
O-H: CC(C)c1cccc(C=CCC([O])=O)c1 + hydrogen atom, [H] | 4.754
C-H: CC(C)c1[c]c(C=CCC(=O)O)ccc1 + hydrogen atom, [H] | 4.838

BrC1C=C1C1CC1:

C-Br: bromine atom, [Br] + [CH]1C=C1C1CC1 | 3.238
C-C: BrC1[C]=C1 + [CH]1CC1 | 5.017
C-H: Br[C]1C=C1C1CC1 + hydrogen atom, [H] | 4.226
C-H: BrC1[C]=C1C1CC1 + hydrogen atom, [H] | 4.801
C-H: BrC1C=C1[C]1CC1 + hydrogen atom, [H] | 4.309
C-H: BrC1C=C1C1[CH]C1 + hydrogen atom, [H] | 4.739

O=C(O)Cc1cccnc1F:

C-O: O=[C]Cc1cccnc1F + hydroxyl radical, [OH] | 4.739
C-C: O=[C]O + [CH2]c1cccnc1F | 3.447
C-C: [CH2]C(=O)O + Fc1[c]cccn1 | 4.357
C-F: O=C(O)Cc1[c]nccc1 + fluorine atom, [F] | 5.472
O-H: [O]C(=O)Cc1cccnc1F + hydrogen atom, [H] | 4.772
C-H: O=C(O)[CH]c1cccnc1F + hydrogen atom, [H] | 3.665
C-H: O=C(O)Cc1[c]ccnc1F + hydrogen atom, [H] | 4.901
C-H: O=C(O)Cc1c[c]cnc1F + hydrogen atom, [H] | 4.975
C-H: O=C(O)Cc1cc[c]nc1F + hydrogen atom, [H] | 4.733

Nc1cnc[nH]1:

C-N: amino radical, [NH2] + [c]1cnc[nH]1 | 4.710
N-H: [NH]c1cnc[nH]1 + hydrogen atom, [H] | 3.475
C-H: Nc1[c]nc[nH]1 + hydrogen atom, [H] | 5.083
C-H: Nc1cn[c][nH]1 + hydrogen atom, [H] | 5.018
N-H: NC1=CN=C[N]1 + hydrogen atom, [H] | 3.456

CCC1CC(C(C)=O)CCC1=O:

C-C: methyl radical, [CH3] + [CH2]C1CC(C(C)=O)CCC1=O | 3.897
C-C: ethyl radical, [CH2]C + CC(=O)C1C[CH]C(=O)CC1 | 3.530
C-C: CCC1C[CH]CCC1=O + acetyl radical, C[C]=O | 3.544
C-C: CCC1CC([C]=O)CCC1=O + methyl radical, [CH3] | 3.637
C-H: [CH2]CC1CC(C(C)=O)CCC1=O + hydrogen atom, [H] | 4.403
C-H: C[CH]C1CC(C(C)=O)CCC1=O + hydrogen atom, [H] | 4.279
C-H: CC[C]1CC(C(C)=O)CCC1=O + hydrogen atom, [H] | 3.788
C-H: CCC1[CH]C(C(C)=O)CCC1=O + hydrogen atom, [H] | 4.251
C-H: CCC1C[C](C(C)=O)CCC1=O + hydrogen atom, [H] | 3.884
C-H: [CH2]C(=O)C1CCC(=O)C(CC)C1 + hydrogen atom, [H] | 4.165
C-H: CCC1CC(C(C)=O)[CH]CC1=O + hydrogen atom, [H] | 4.253
C-H: CCC1CC(C(C)=O)C[CH]C1=O + hydrogen atom, [H] | 3.960

C=CCOC(=O)CNC(C)=O:

C-C: vinyl radical, [CH]=C + [CH2]OC(=O)CNC(C)=O | 4.333
C-O: allyl radical, [CH2]C=C + CC(=O)NCC([O])=O | 3.304
C-O: C=CC[O] + CC(=O)NC[C]=O | 4.412
C-C: C=CCO[C]=O + [CH2]NC(C)=O | 3.787
C-N: [CH2]C(=O)OCC=C + CC([NH])=O | 4.000
C-N: C=CCOC(=O)C[NH] + acetyl radical, C[C]=O | 4.197
C-C: C=CCOC(=O)CN[C]=O + methyl radical, [CH3] | 3.866
C-H: [CH]=CCOC(=O)CNC(C)=O + hydrogen atom, [H] | 4.845
C-H: C=[C]COC(=O)CNC(C)=O + hydrogen atom, [H] | 4.767
C-H: C=C[CH]OC(=O)CNC(C)=O + hydrogen atom, [H] | 3.673
C-H: C=CCOC(=O)[CH]NC(C)=O + hydrogen atom, [H] | 3.653
N-H: C=CCOC(=O)C[N]C(C)=O + hydrogen atom, [H] | 4.743
C-H: [CH2]C(=O)NCC(=O)OCC=C + hydrogen atom, [H] | 4.272